Calculated deprotonation enthalpies (isolated molecules, 298.15 K, from a machine-learned potential, ±0.6 kcal/mol)

**NCC1COC(F)C1**

| ion formed | atom | deprotonation enthalpy (kcal/mol) |
| --- | --- | --- |
| [NH-]CC1COC(F)C1 | N | 388.1 |

**N#CCc1cccc(N[N+](=O)[O-])c1**

| ion formed | atom | deprotonation enthalpy (kcal/mol) |
| --- | --- | --- |
| N#CCc1cccc([N-][N+](=O)[O-])c1 | N | 325.2 |
| N#C[CH-]c1cccc(N[N+](=O)[O-])c1 | C | 340.7 |

**CCc1cc(C(N)=NO)cc(C(=O)Nc2nnco2)c1C#N**

| ion formed | atom | deprotonation enthalpy (kcal/mol) |
| --- | --- | --- |
| CCc1cc(C(N)=NO)cc(C(=O)[N-]c2nnco2)c1C#N | N | 324.5 |
| CCc1cc(C(N)=N[O-])cc(C(=O)Nc2nnco2)c1C#N | O | 338.2 |
| CCc1cc(C([NH-])=NO)cc(C(=O)Nc2nnco2)c1C#N | N | 343.8 |